Computed deprotonation enthalpies of CN(C)c1cscc1S(C)(=O)=O (isolated molecules, 298.15 K, ±0.5 kcal/mol)

{"ion_formed": "[CH2-]S(=O)(=O)c1cscc1N(C)C", "atom": "C", "deprotonation_enthalpy_kcal_per_mol": 363.9}